**Geometry (computed, gas phase, Å, at the energy minimum)**

C1=C[C@H]2[C@@H](C=C1)[C@H]2c1cccs1, C11H10S:

Rotational constants (GHz): 1.555, 0.710, 0.666

22
C1=C[C@H]2[C@@H](C=C1)[C@H]2c1cccs1
H -1.215 -2.234 -1.678
H -2.225 -0.417 2.027
C 1.393 1.313 -0.368
H 1.774 -1.957 1.373
C -0.912 -1.803 -0.734
C -0.005 -0.745 1.783
S -0.961 2.013 -1.048
H -2.842 -1.069 -0.302
C -1.810 -1.138 0.016
H 0.140 3.017 -2.977
C -1.444 -0.495 1.284
C 0.331 2.464 -2.074
C 0.427 -2.067 -0.247
H 0.139 -0.816 2.852
H 2.216 0.871 0.174
C 0.827 -1.633 0.962
C -0.427 0.626 1.303
C 0.098 1.224 0.060
C 1.531 2.024 -1.592
H -0.582 1.328 2.111
H 1.076 -2.703 -0.833
H 2.471 2.196 -2.091

C1=C[C@H]2[C@@H](C=C1)[C@@H]2c1ccncc1, C12H11N:

Rotational constants (GHz): 2.528, 0.420, 0.416

24
C1=C[C@H]2[C@@H](C=C1)[C@@H]2c1ccncc1
C -2.185 1.943 1.627
C 1.482 -1.612 -0.206
C -1.202 2.903 1.156
H -2.567 -0.039 2.246
N 1.867 -2.988 -2.142
C 0.902 -2.301 -2.757
H 2.920 -3.190 -0.389
H -0.582 -0.752 -2.725
C 0.188 -1.266 -2.166
C 0.472 -0.897 -0.852
C 0.430 1.107 0.770
C 0.048 2.522 0.834
H -1.459 3.953 1.165
C -0.278 0.194 -0.205
H 0.686 -2.593 -3.776
C 2.136 -2.631 -0.884
C -1.880 0.638 1.757
H 1.474 0.873 0.930
H -1.034 0.670 -0.815
H 1.765 -1.390 0.815
H -3.141 2.309 1.972
H 0.810 3.262 0.628
H -0.243 -0.805 1.749
C -0.609 0.092 1.267

C1=C[C@H]2C[C@H]2C=C1, C7H8:

Rotational constants (GHz): 4.497, 3.420, 2.250

15
C1=C[C@H]2C[C@H]2C=C1
H -0.084 -0.645 1.808
H 1.562 2.027 0.202
C -0.397 1.073 0.453
C 1.597 0.070 -0.584
H -1.090 -1.911 -1.323
H -1.634 0.284 2.106
H 2.642 0.125 -0.854
C -0.508 -1.134 -0.845
H -0.914 2.020 0.514
H 1.321 -1.837 -1.614
H -2.261 0.020 -0.261
C -0.844 0.018 1.421
C -1.221 -0.151 -0.021
C 1.007 1.115 0.026
C 0.825 -1.076 -1.028

CC(=O)[C@H]1[C@H]2C=CC=C[C@H]21, C9H10O:

Rotational constants (GHz): 2.040, 1.303, 1.233

20
CC(=O)[C@H]1[C@H]2C=CC=C[C@H]21
C 0.297 -0.037 -1.604
H -0.955 2.967 -0.640
C 0.660 -0.256 1.397
H -0.611 -1.981 1.112
H 0.984 -0.453 -2.328
H -2.549 -0.880 0.178
C -0.531 -0.973 -0.829
C -1.735 1.128 0.018
H 0.839 1.949 -2.030
H 2.066 -1.866 1.506
C -0.849 1.892 -0.644
C 0.195 1.298 -1.456
O 0.427 0.701 2.098
C 2.051 -0.811 1.229
C -1.620 -0.336 0.072
H 2.345 -0.745 0.182
H -0.757 -1.918 -1.303
H -2.580 1.581 0.518
C -0.425 -1.007 0.676
H 2.748 -0.254 1.847

CC(=O)[C@@H]1[C@H]2C=CC=C[C@H]21, C9H10O:

Rotational constants (GHz): 3.066, 0.858, 0.822

20
CC(=O)[C@@H]1[C@H]2C=CC=C[C@H]21
H 1.907 -0.778 -0.259
H -2.812 -2.081 -0.972
H -0.176 2.952 1.545
H -0.582 1.007 -0.266
H -1.305 -1.723 -2.918
C 0.216 0.501 0.259
C -0.947 -1.466 -1.931
C 0.846 -0.687 -0.445
C -0.077 -0.907 0.746
C -1.392 -1.488 0.466
O 2.038 0.808 1.721
C 0.332 -1.078 -1.761
H 1.557 3.285 1.795
C -1.826 -1.675 -0.796
C 0.831 2.789 1.160
H 0.398 -1.137 1.690
H 1.016 -1.062 -2.599
H -2.008 -1.780 1.305
C 1.119 1.312 1.106
H 0.863 3.209 0.154

CC(=O)C[C@H]1[C@H]2C=CC=C[C@H]21, C10H12O:

Rotational constants (GHz): 1.976, 0.814, 0.770

23
CC(=O)C[C@H]1[C@H]2C=CC=C[C@H]21
H -0.711 0.623 -2.214
C 1.826 -1.504 0.456
C 1.891 -0.176 1.038
C 1.118 0.841 -1.072
H -3.289 1.506 1.876
C 1.032 -0.581 -1.689
H 2.149 -2.348 1.050
C 1.495 -1.683 -0.838
H -0.603 -0.739 0.545
C -1.860 0.965 0.378
H 1.602 -2.660 -1.292
H 1.384 1.656 -1.729
H -3.300 -0.226 1.441
C -2.675 0.652 1.608
C -1.132 -0.206 -0.246
H -1.889 -0.905 -0.617
C 1.633 0.921 0.299
H 2.255 -0.069 2.050
H 1.248 -0.676 -2.744
H 1.831 1.906 0.701
H -1.999 0.416 2.430
C -0.213 0.201 -1.353
O -1.793 2.086 -0.077